Calculated electron affinities of radicals (gas phase, 298.15 K, machine-learned potential, ±2 kJ/mol)

| radical | anion | electron affinity (kJ/mol) |
| --- | --- | --- |
| CC1=CC([N+](=O)[O-])=N[N]1 | Cc1cc([N+](=O)[O-])n[n-]1 | 372.7 |
| [CH2]C(=O)c1ccc2nc(Br)[nH]c2c1 | [CH2-]C(=O)c1ccc2nc(Br)[nH]c2c1 | 216.1 |
| CC(=O)c1ccc2c(c1)[N]C(Br)=N2 | CC(=O)c1ccc2nc(Br)[n-]c2c1 | 372.1 |
| N#CC([NH])(CC=O)c1ccc([N+](=O)[O-])cc1 | N#CC([NH-])(CC=O)c1ccc([N+](=O)[O-])cc1 | 260.1 |
| N#CC(N)([CH]C=O)c1ccc([N+](=O)[O-])cc1 | N#CC(N)([CH-]C=O)c1ccc([N+](=O)[O-])cc1 | 304.6 |